Conformers of COc1ccc(/C(COC(C)=O)=N/O)cc1 (calculated, isolated molecules, atoms numbered as in the SMILES, hydrogens last, from a machine-learned potential, ±0.1 kcal/mol)

conformer: shape | ΔE (kcal/mol)
- 1: C1-O2-C3-C4 2°; C5-C6-C7-C8 140°; C6-C7-C8-O9 -16°; C7-C8-O9-C10 -70°; C8-O9-C10-C11 175° | 0.00
- 2: C1-O2-C3-C4 1°; C5-C6-C7-C8 38°; C6-C7-C8-O9 19°; C7-C8-O9-C10 69°; C8-O9-C10-C11 -176° | 0.17
- 3: C1-O2-C3-C4 180°; C5-C6-C7-C8 -174°; C6-C7-C8-O9 67°; C7-C8-O9-C10 -167°; C8-O9-C10-C11 -179° | 0.82
- 4: C1-O2-C3-C4 179°; C5-C6-C7-C8 163°; C6-C7-C8-O9 85°; C7-C8-O9-C10 180°; C8-O9-C10-C11 -177° | 0.84
- 5: C1-O2-C3-C4 -180°; C5-C6-C7-C8 -17°; C6-C7-C8-O9 -57°; C7-C8-O9-C10 172°; C8-O9-C10-C11 180° | 0.97